Isomers (calculated, isolated molecules, 298.15 K)

**C5H14O3Si (±0.8 kJ/mol)**

isomer                        relative enthalpy (kJ/mol)
OCC[C@@H](O)[C@H](O)C[SiH3]   0
OCC[C@@H](O)[C@@H](O)C[SiH3]  1

**C6H7F3 (±1.7 kJ/mol)**

isomer               relative enthalpy (kJ/mol)
FC(F)(F)C1=CCCC1     0
C=C(C)/C=C/C(F)(F)F  46
C=C/C=C/CC(F)(F)F    48
C=C(C1CC1)C(F)(F)F   99

**C9H10N2O3Si (±1 kJ/mol)**

isomer                                   relative enthalpy (kJ/mol)
O=C(Cc1ccc([N+](=O)[O-])cc1)/N=C\[SiH3]  0
O=C(Cc1ccc([N+](=O)[O-])cc1)/N=C/[SiH3]  2

**C9H19NO2S (±1 kJ/mol)**

isomer                              relative enthalpy (kJ/mol)
CO[C@@H](O)C[C@@H]1NCS[C@H]1C(C)C   0
CO[C@@H](O)C[C@@H]1NCS[C@@H]1C(C)C  1
CO[C@@H](O)C[C@H]1NCS[C@@H]1C(C)C   10
CO[C@@H](O)C[C@H]1NCS[C@H]1C(C)C    28

**C10H16N8O2 (±1.3 kJ/mol)**

isomer                                      relative enthalpy (kJ/mol)
CC(=O)N[C@@H]1CCCN(/C=N/c2nnn(C(N)=O)n2)C1  0
CC(=O)N[C@@H]1CCCN(/C=N\c2nnn(C(N)=O)n2)C1  27

**C13H12O2 (±1 kJ/mol)**

isomer                         relative enthalpy (kJ/mol)
C=C/C=C(/C=O)C(=O)c1ccc(C)cc1  0
C=C/C=C(\C=O)C(=O)c1ccc(C)cc1  2

**C8H11BN4O3 (±3 kJ/mol)**

isomer                              relative enthalpy (kJ/mol)
NC(=O)[C@@H]1NCc2ccnc(B(O)O)c2N1    0
CC(=O)N[C@@H]1c2nnncc2C[C@H]1B(O)O  173

**C14H27OP (±1.1 kJ/mol)**

isomer                                         relative enthalpy (kJ/mol)
C=C[C@@H](CO)[P@@](C)CC(C)(C)[C@@H]1CC[C@H]1C  0
C=C[C@@H](CO)[P@](C)CC(C)(C)[C@@H]1CC[C@H]1C   2
C=C[C@@H](CO)[P@](C)CC(C)(C)[C@@H]1CC[C@@H]1C  13
C=C[C@@H](CO)[P@@](C)CC(C)(C)[C@H]1CC[C@H]1C   17